Enthalpies of isomers, calculated (isolated molecules, 298.15 K):

C11H17N3O4S (±0.04 eV):

isomer	ΔH relative to the lowest isomer listed (eV)
COc1c(CN[C@H]2CCCO2)ccnc1S(N)(=O)=O	0.000
CC[C@H](O)/C(O)=C(\OCN1CCSC1)c1conn1	1.725

C8H11N (±0.018 eV):

isomer	ΔH relative to the lowest isomer listed (eV)
CC(C)[C@H]1[C@@H]2[C@H](C#N)[C@H]12	0.000
CC#C[C@H]1[C@H]2[C@H](CN)[C@@H]12	1.648

C8H18SSi (±0.02 eV):

isomer	ΔH relative to the lowest isomer listed (eV)
C[Si](C)(C)[C@H]1CCCCS1	0.000
C[Si](C)(C)[C@H]1CCCSC1	0.085
C[C@]1([Si](C)(C)C)CCSC1	0.110
C[Si](C)(C)[C@H]1CC[C@@H](S)C1	0.195
CC(C)CC(=S)[Si](C)(C)C	0.629
C=CCCSC[Si](C)(C)C	0.864
CS[C@H]1CC[C@@H]1[Si](C)(C)C	1.038
C[Si](C)(C)CSCC1CC1	1.113
CSC[Si](C)(C)C1CCC1	1.251

C10H11N3O2 (±0.011 eV):

isomer	ΔH relative to the lowest isomer listed (eV)
NC(=O)[C@H]1c2cccnc2C[C@@H]1/C=N\O	0.000
NC(=O)[C@H]1c2cccnc2C[C@@H]1/C=N/O	0.000
NC(=O)[C@H]1c2cccnc2C[C@H]1/C=N\O	0.067
NC(=O)[C@H]1c2cccnc2C[C@H]1/C=N/O	0.100

C9H11NO (±0.009 eV):

isomer	ΔH relative to the lowest isomer listed (eV)
CC#C/C=N\C(=O)CC1CC1	0.000
CC#C/C=N/C(=O)CC1CC1	0.014

C7H7NOS (±0.009 eV):

isomer	ΔH relative to the lowest isomer listed (eV)
O=C/C=N/Cc1cccs1	0.000
O=C/C=N\Cc1cccs1	0.263